Conformers, calculated (isolated molecules, atoms numbered as in the SMILES, hydrogens last, from a machine-learned potential, ±0.004 eV)

Nc1ccc(CC(=O)/C=C\C(=O)O)cc1:

conformer: shape | relative energy (eV)
1: H16-N1-C2-C3 -26°; C4-C5-C6-C7 61°; C5-C6-C7-O8 -113°; C6-C7-C9-C10 -179°; C9-C10-C11-O12 179°; hydrogen bond O13-H···O8 1.63 Å | 0.000
2: H16-N1-C2-C3 -158°; C4-C5-C6-C7 -114°; C5-C6-C7-O8 -113°; C6-C7-C9-C10 176°; C9-C10-C11-O12 -176°; hydrogen bond O13-H···O8 1.63 Å | 0.002
3: H16-N1-C2-C3 -27°; C4-C5-C6-C7 -85°; C5-C6-C7-O8 1°; C6-C7-C9-C10 -176°; C9-C10-C11-O12 176°; hydrogen bond O13-H···O8 1.63 Å | 0.073
4: H16-N1-C2-C3 -27°; C4-C5-C6-C7 -75°; C5-C6-C7-O8 154°; C6-C7-C9-C10 -78°; C9-C10-C11-O12 1° | 0.080
5: H16-N1-C2-C3 27°; C4-C5-C6-C7 -106°; C5-C6-C7-O8 -158°; C6-C7-C9-C10 75°; C9-C10-C11-O12 1° | 0.084

C#C[C@]1([N+](=O)[O-])[C@H](B(O)O)[C@]1(S)S(N)(=O)=O:

1: C2-C3-N4-O5 -131°; C3-C7-B8-O9 -148°; C7-B8-O9-H19 -178°; C7-B8-O10-H20 -17°; C7-C11-S12-H21 157°; hydrogen bond N14-H···O9 2.25 Å | 0.000
2: C2-C3-N4-O5 57°; C3-C7-B8-O9 -160°; C7-B8-O9-H19 -179°; C7-B8-O10-H20 -16°; C7-C11-S12-H21 -82° | 0.124
3: C2-C3-N4-O5 56°; C3-C7-B8-O9 47°; C7-B8-O9-H19 177°; C7-B8-O10-H20 16°; C7-C11-S12-H21 -82° | 0.185
4: C2-C3-N4-O5 -128°; C3-C7-B8-O9 -135°; C7-B8-O9-H19 11°; C7-B8-O10-H20 -8°; C7-C11-S12-H21 154°; hydrogen bond O9-H···O16 2.28 Å | 0.245

C#C[C@]1([N+](=O)[O-])[C@@H](B(O)O)[C@]1(S)S(N)(=O)=O:

1: C2-C3-N4-O5 -106°; C3-C7-B8-O9 151°; C7-B8-O9-H19 179°; C7-B8-O10-H20 8°; C7-C11-S12-H21 142°; hydrogen bond O10-H···O5 1.89 Å | 0.000
2: C2-C3-N4-O5 70°; C3-C7-B8-O9 -29°; C7-B8-O9-H19 8°; C7-B8-O10-H20 179°; C7-C11-S12-H21 134°; hydrogen bond O9-H···O6 1.88 Å | 0.081
3: C2-C3-N4-O5 -145°; C3-C7-B8-O9 106°; C7-B8-O9-H19 179°; C7-B8-O10-H20 -178°; C7-C11-S12-H21 156° | 0.121
4: C2-C3-N4-O5 -143°; C3-C7-B8-O9 -85°; C7-B8-O9-H19 -178°; C7-B8-O10-H20 179°; C7-C11-S12-H21 154° | 0.164

C#C[C@]1([N+](=O)[O-])[C@@H](B(O)O)[C@@]1(S)S(N)(=O)=O:

1: C2-C3-N4-O5 78°; C3-C7-B8-O9 145°; C7-B8-O9-H19 176°; C7-B8-O10-H20 18°; C7-C11-S12-H21 -155°; hydrogen bond O10-H···O6 1.92 Å; hydrogen bond N14-H···O9 2.11 Å | 0.000
2: C2-C3-N4-O5 -98°; C3-C7-B8-O9 -65°; C7-B8-O9-H19 -175°; C7-B8-O10-H20 -19°; C7-C11-S12-H21 82°; hydrogen bond O10-H···O16 2.27 Å; hydrogen bond N14-H···O6 2.30 Å | 0.185
3: C2-C3-N4-O5 -100°; C3-C7-B8-O9 125°; C7-B8-O9-H19 -18°; C7-B8-O10-H20 -175°; C7-C11-S12-H21 -111°; hydrogen bond O9-H···O16 2.21 Å | 0.228
4: C2-C3-N4-O5 85°; C3-C7-B8-O9 140°; C7-B8-O9-H19 176°; C7-B8-O10-H20 -179°; C7-C11-S12-H21 -153°; hydrogen bond N14-H···O9 2.10 Å | 0.374
5: C2-C3-N4-O5 -88°; C3-C7-B8-O9 144°; C7-B8-O9-H19 -180°; C7-B8-O10-H20 -178°; C7-C11-S12-H21 -146°; hydrogen bond N14-H···O6 2.16 Å | 0.437

CC#CCC(=O)/C=C\[C@H]1CO1:

1: C3-C4-C5-O6 -126°; C4-C5-C7-C8 166°; C7-C8-C9-C10 139° | 0.000
2: C3-C4-C5-O6 135°; C4-C5-C7-C8 169°; C7-C8-C9-C10 138° | 0.001
3: C3-C4-C5-O6 137°; C4-C5-C7-C8 171°; C7-C8-C9-C10 136° | 0.002
4: C3-C4-C5-O6 2°; C4-C5-C7-C8 166°; C7-C8-C9-C10 140° | 0.041
5: C3-C4-C5-O6 0°; C4-C5-C7-C8 166°; C7-C8-C9-C10 138° | 0.041

C#C[C@H]1CS[C@H](C(C)(C)C)NC[C@H](OC)[C@@H]1[Si](C)(C)C:

1: S5-C6-C7-C8 -68°; C12-C13-O14-C15 151°; C13-C16-Si17-C18 177° | 0.000
2: S5-C6-C7-C8 180°; C12-C13-O14-C15 164°; C13-C16-Si17-C18 -64° | 0.004
3: S5-C6-C7-C8 171°; C12-C13-O14-C15 68°; C13-C16-Si17-C18 153° | 0.009
4: S5-C6-C7-C8 -66°; C12-C13-O14-C15 60°; C13-C16-Si17-C18 -53° | 0.019